# Conformers of CC(=O)[C@H]1N[C@H]2CCC[C@H]2[C@@H]1/C=C\c1ccc2ccccc2c1, computed (isolated molecules, atoms numbered as in the SMILES, hydrogens last, from a machine-learned potential, ±0.4 kJ/mol)

| conformer | shape | ΔE (kJ/mol) |
| --- | --- | --- |
| 1 | C1-C2-C4-N5 -31°; C10-C11-C12-C13 121°; C12-C13-C14-C15 -111° | 0.0 |
| 2 | C1-C2-C4-N5 152°; C10-C11-C12-C13 123°; C12-C13-C14-C15 -139° | 4.2 |
| 3 | C1-C2-C4-N5 163°; C10-C11-C12-C13 124°; C12-C13-C14-C15 -46°; hydrogen bond N5-H···O3 2.19 Å | 7.5 |
| 4 | C1-C2-C4-N5 166°; C10-C11-C12-C13 116°; C12-C13-C14-C15 -44°; hydrogen bond N5-H···O3 2.15 Å | 9.4 |
| 5 | C1-C2-C4-N5 -36°; C10-C11-C12-C13 140°; C12-C13-C14-C15 -72° | 9.9 |